Conformers (computed, gas phase, atoms numbered as in the SMILES, hydrogens last, ±0.1 kcal/mol):

**COC(=O)[C@@H]1CC[C@H]([Si](C)(C)CN)[C@H](C#CC2CCCCC2)O1**

conformer: shape, relative energy (kcal/mol)
- 1: C1-O2-C3-O4 1°; O2-C3-C5-C6 165°; C7-C8-Si9-C10 -87°; C8-Si9-C12-N13 -35°; Si9-C12-N13-H41 -171°; C3 on C5 equatorial; Si9 on C8 axial; C15 on C14 equatorial; C16 on C17 equatorial, 0.00
- 2: C1-O2-C3-O4 -1°; O2-C3-C5-C6 85°; C7-C8-Si9-C10 26°; C8-Si9-C12-N13 -173°; Si9-C12-N13-H41 -176°; C3 on C5 equatorial; Si9 on C8 axial; C15 on C14 equatorial; C16 on C17 equatorial, 0.16
- 3: C1-O2-C3-O4 1°; O2-C3-C5-C6 149°; C7-C8-Si9-C10 146°; C8-Si9-C12-N13 -173°; Si9-C12-N13-H41 68°; C3 on C5 equatorial; Si9 on C8 axial; C15 on C14 equatorial; C16 on C17 equatorial, 1.06
- 4: C1-O2-C3-O4 -1°; O2-C3-C5-C6 -82°; C7-C8-Si9-C10 31°; C8-Si9-C12-N13 -166°; Si9-C12-N13-H41 66°; C3 on C5 equatorial; Si9 on C8 axial; C15 on C14 equatorial; C16 on C17 equatorial, 1.20
- 5: C1-O2-C3-O4 0°; O2-C3-C5-C6 138°; C7-C8-Si9-C10 -88°; C8-Si9-C12-N13 64°; Si9-C12-N13-H41 180°; C3 on C5 equatorial; Si9 on C8 axial; C15 on C14 equatorial; C16 on C17 equatorial, 1.73

**N#CCC(=O)Nc1cccc(O)c1**

- 1: C2-C3-C4-O5 179°; C3-C4-N6-C7 180°; C4-N6-C7-C8 -180°; C10-C11-O12-H20 180°, 0.00
- 2: C2-C3-C4-O5 -179°; C3-C4-N6-C7 180°; C4-N6-C7-C8 179°; C10-C11-O12-H20 0°, 0.75
- 3: C2-C3-C4-O5 -180°; C3-C4-N6-C7 180°; C4-N6-C7-C8 2°; C10-C11-O12-H20 0°, 0.79
- 4: C2-C3-C4-O5 179°; C3-C4-N6-C7 -180°; C4-N6-C7-C8 0°; C10-C11-O12-H20 179°, 1.14

**CC#CCC[C@@H](Br)c1ccc([N+](=O)[O-])cc1**

- 1: C3-C4-C5-C6 -57°; C4-C5-C6-Br7 178°; C5-C6-C8-C9 114°; C10-C11-N12-O13 2°, 0.00
- 2: C3-C4-C5-C6 58°; C4-C5-C6-Br7 63°; C5-C6-C8-C9 117°; C10-C11-N12-O13 0°, 0.28
- 3: C3-C4-C5-C6 72°; C4-C5-C6-Br7 171°; C5-C6-C8-C9 -60°; C10-C11-N12-O13 179°, 0.94
- 4: C3-C4-C5-C6 178°; C4-C5-C6-Br7 63°; C5-C6-C8-C9 119°; C10-C11-N12-O13 2°, 1.43
- 5: C3-C4-C5-C6 -179°; C4-C5-C6-Br7 175°; C5-C6-C8-C9 124°; C10-C11-N12-O13 1°, 1.43

**O=N[C@@H](CCl)Cc1ccco1**

- 1: O1-N2-C3-C4 -5°; N2-C3-C4-Cl5 -173°; N2-C3-C6-C7 -74°; C3-C6-C7-C8 -104°, 0.00
- 2: O1-N2-C3-C4 142°; N2-C3-C4-Cl5 -67°; N2-C3-C6-C7 -176°; C3-C6-C7-C8 120°, 0.11
- 3: O1-N2-C3-C4 135°; N2-C3-C4-Cl5 -68°; N2-C3-C6-C7 71°; C3-C6-C7-C8 -108°, 0.58
- 4: O1-N2-C3-C4 -15°; N2-C3-C4-Cl5 -72°; N2-C3-C6-C7 -74°; C3-C6-C7-C8 92°, 0.71
- 5: O1-N2-C3-C4 136°; N2-C3-C4-Cl5 -176°; N2-C3-C6-C7 70°; C3-C6-C7-C8 -107°, 0.89

**C/C=C/[C@@H]1C[C@@H]1S**

- 1: C2-C3-C4-C5 -29°; C5-C6-S7-H17 -144°, 0.00
- 2: C2-C3-C4-C5 -26°; C5-C6-S7-H17 76°, 0.29
- 3: C2-C3-C4-C5 -19°; C5-C6-S7-H17 -55°, 0.84

**C/C=C/[C@@H]1C[C@H]1S**

- 1: C2-C3-C4-C5 -19°; C5-C6-S7-H17 145°, 0.00
- 2: C2-C3-C4-C5 -23°; C5-C6-S7-H17 -73°, 0.10
- 3: C2-C3-C4-C5 96°; C5-C6-S7-H17 144°, 0.42
- 4: C2-C3-C4-C5 -20°; C5-C6-S7-H17 26°, 2.18
- 5: C2-C3-C4-C5 96°; C5-C6-S7-H17 42°, 2.62